Bonds broken and formed (calculated, gas phase, 298.15 K, bond dissociation enthalpies in kJ/mol, from a machine-learned potential, ±2 kJ/mol)

C#CCOCOCC1CCC1 + BrBr (bromine) → C#CCOCOCBr + BrC1CCC1 (bromocyclobutane); broken C-C in C#CCOCOCC1CCC1 371, Br-Br in BrBr (bromine) 192; formed C-Br in C#CCOCOCBr 287, C-Br in BrC1CCC1 (bromocyclobutane) 306; ΔH 563 - 593 = -30 kJ/mol